**Vibrations, computed (isolated molecules, harmonic)**

CO[C@](O)(CC1CC1)B(O)O, C6H13BO4

Harmonic vibrations (cm^-1): 48, 69, 100, 109, 117, 161, 204, 218, 280, 316, 326, 354, 411, 433, 468, 534, 548, 608, 683, 694, 734, 790, 816, 841, 879, 933, 972, 994, 1026, 1050, 1057, 1069, 1082, 1106, 1152, 1176, 1178, 1184, 1209, 1224, 1234, 1291, 1299, 1345, 1419, 1458, 1464, 1472, 1476, 1479, 1507, 1518, 1519, 3010, 3035, 3086, 3097, 3136, 3144, 3147, 3183, 3224, 3240, 3787, 3808, 3854
Zero-point energy: 528.7 kJ/mol
Entropy at 298.15 K (vibrations below 60 cm^-1 counted as 60): 455.9 J/(mol K)
Rotational constants (GHz): 1.729, 0.687, 0.641

O=C(O)CCOC(=O)/C=C\c1ccc(F)cc1, C12H11FO4

Harmonic vibrations (cm^-1): 16, 24, 48, 57, 70, 87, 115, 144, 181, 225, 268, 278, 337, 366, 392, 419, 429, 488, 502, 514, 540, 597, 626, 644, 661, 685, 715, 745, 791, 822, 830, 838, 849, 872, 881, 961, 976, 981, 1004, 1025, 1034, 1066, 1109, 1116, 1179, 1179, 1185, 1242, 1245, 1265, 1285, 1312, 1321, 1329, 1337, 1409, 1427, 1440, 1450, 1465, 1512, 1550, 1636, 1655, 1680, 1773, 1816, 3064, 3082, 3128, 3141, 3145, 3185, 3200, 3202, 3218, 3220, 3762
Zero-point energy: 558.4 kJ/mol
Entropy at 298.15 K (vibrations below 60 cm^-1 counted as 60): 530.3 J/(mol K)
Rotational constants (GHz): 0.609, 0.407, 0.273

CCN1CC[C@H](C)CC1=O, C8H15NO

Harmonic vibrations (cm^-1): 63, 74, 113, 160, 221, 227, 245, 277, 348, 376, 406, 440, 483, 530, 621, 673, 715, 789, 829, 893, 923, 958, 980, 982, 1029, 1072, 1113, 1119, 1136, 1172, 1189, 1197, 1260, 1282, 1292, 1308, 1332, 1347, 1385, 1387, 1398, 1410, 1416, 1416, 1466, 1478, 1492, 1498, 1502, 1505, 1506, 1512, 1538, 1715, 2994, 3006, 3027, 3029, 3034, 3042, 3055, 3064, 3084, 3103, 3109, 3111, 3112, 3128, 3139
Zero-point energy: 591.1 kJ/mol
Entropy at 298.15 K (vibrations below 60 cm^-1 counted as 60): 418.1 J/(mol K)
Rotational constants (GHz): 2.457, 0.906, 0.733

NC(=O)OB(OC(=O)O)c1nnn(C(N)=O)n1, C4H5BN6O6

Harmonic vibrations (cm^-1): 23, 41, 46, 60, 70, 76, 114, 124, 162, 186, 217, 219, 239, 246, 258, 354, 411, 451, 515, 539, 562, 572, 573, 589, 619, 679, 690, 697, 742, 762, 772, 785, 834, 909, 962, 1013, 1074, 1115, 1126, 1198, 1216, 1232, 1274, 1297, 1338, 1384, 1392, 1422, 1439, 1534, 1615, 1627, 1833, 1839, 1869, 3607, 3635, 3753, 3774, 3815
Zero-point energy: 368.0 kJ/mol
Entropy at 298.15 K (vibrations below 60 cm^-1 counted as 60): 548.7 J/(mol K)
Rotational constants (GHz): 1.005, 0.235, 0.199